# Computed bonds broken and formed (isolated molecules, 298.15 K, bond dissociation enthalpies in kJ/mol, from a machine-learned potential, ±2 kJ/mol)

SCC=Cc1cccc(Cc2ccccc2)c1 + hydrogen fluoride (F) -> fluoromethylbenzene (FCc1ccccc1) + SCC=Cc1ccccc1
Broken: C-C in SCC=Cc1cccc(Cc2ccccc2)c1 380.1, F-H in hydrogen fluoride (F) 570.3
Formed: C-F in fluoromethylbenzene (FCc1ccccc1) 414.0, C-H in SCC=Cc1ccccc1 471.0
ΔH = 950.4 - 885.0 = 65.4 kJ/mol

Sc1cccc(C=CCC2CC2)c1 + hydrogen chloride (Cl) -> Sc1cccc(C=CCl)c1 + methylcyclopropane (CC1CC1)
Broken: C-C in Sc1cccc(C=CCC2CC2)c1 411.0, Cl-H in hydrogen chloride (Cl) 431.1
Formed: C-Cl in Sc1cccc(C=CCl)c1 394.7, C-H in methylcyclopropane (CC1CC1) 412.2
ΔH = 842.1 - 806.9 = 35.2 kJ/mol

BrC=Cc1cccc(C2CC2)c1 + chloromethane (CCl) -> CC=CBr + Clc1cccc(C2CC2)c1
Broken: C-C in BrC=Cc1cccc(C2CC2)c1 481.4, C-Cl in chloromethane (CCl) 349.7
Formed: C-C in CC=CBr 423.7, C-Cl in Clc1cccc(C2CC2)c1 406.0
ΔH = 831.1 - 829.7 = 1.4 kJ/mol

C#CCC=Cc1cccc(Br)c1 + hydrogen chloride (Cl) -> ClCC=Cc1cccc(Br)c1 + acetylene (C#C)
Broken: C-C in C#CCC=Cc1cccc(Br)c1 442.4, Cl-H in hydrogen chloride (Cl) 431.1
Formed: C-Cl in ClCC=Cc1cccc(Br)c1 271.8, C-H in acetylene (C#C) 557.2
ΔH = 873.5 - 829.0 = 44.5 kJ/mol